Conformers (computed, gas phase, atoms numbered as in the SMILES, hydrogens last, ±0.4 kJ/mol)

**C=CCC[C@H](N)Cl**

conformer,shape,relative energy (kJ/mol)
1,C1-C2-C3-C4 -115°; C2-C3-C4-C5 61°; C3-C4-C5-N6 -175°; C4-C5-N6-H16 -58°,0.0
2,C1-C2-C3-C4 -116°; C2-C3-C4-C5 177°; C3-C4-C5-N6 -174°; C4-C5-N6-H16 -57°,3.1
3,C1-C2-C3-C4 -118°; C2-C3-C4-C5 -176°; C3-C4-C5-N6 -64°; C4-C5-N6-H16 -59°,3.4
4,C1-C2-C3-C4 1°; C2-C3-C4-C5 176°; C3-C4-C5-N6 -174°; C4-C5-N6-H16 -58°,3.8
5,C1-C2-C3-C4 -110°; C2-C3-C4-C5 -59°; C3-C4-C5-N6 -59°; C4-C5-N6-H16 -59°,4.7

**CC#C[C@H](Cl)CC(=O)OC**

conformer,shape,relative energy (kJ/mol)
1,C3-C4-C6-C7 -171°; C4-C6-C7-O8 37°; C6-C7-O9-C10 -178°,0.0
2,C3-C4-C6-C7 -67°; C4-C6-C7-O8 -32°; C6-C7-O9-C10 178°,1.5
3,C3-C4-C6-C7 -69°; C4-C6-C7-O8 -31°; C6-C7-O9-C10 177°,1.5
4,C3-C4-C6-C7 -179°; C4-C6-C7-O8 -136°; C6-C7-O9-C10 -179°,2.4
5,C3-C4-C6-C7 64°; C4-C6-C7-O8 -67°; C6-C7-O9-C10 -178°,11.1

**CC#C[C@H](Cl)CC1CCC1**

conformer,shape,relative energy (kJ/mol)
1,C3-C4-C6-C7 -63°; C4-C6-C7-C8 -172°,0.0
2,C3-C4-C6-C7 -63°; C4-C6-C7-C8 -67°,0.0
3,C3-C4-C6-C7 -174°; C4-C6-C7-C8 168°,0.3
4,C3-C4-C6-C7 59°; C4-C6-C7-C8 -179°,2.2
5,C3-C4-C6-C7 -174°; C4-C6-C7-C8 174°,3.8

**CC#C[C@H](Cl)C[C@H]1CO1**

conformer,shape,relative energy (kJ/mol)
1,C3-C4-C6-C7 -63°; C4-C6-C7-C8 -141°,0.0
2,C3-C4-C6-C7 58°; C4-C6-C7-C8 99°,2.9
3,C3-C4-C6-C7 -176°; C4-C6-C7-C8 88°,4.0
4,C3-C4-C6-C7 -64°; C4-C6-C7-C8 94°,4.2
5,C3-C4-C6-C7 54°; C4-C6-C7-C8 -158°,5.5

**CC#C[C@H](Cl)CCC#N**

conformer,shape,relative energy (kJ/mol)
1,C3-C4-C6-C7 -177°; C4-C6-C7-C8 60°,0.0
2,C3-C4-C6-C7 58°; C4-C6-C7-C8 -177°,0.3
3,C3-C4-C6-C7 -60°; C4-C6-C7-C8 -61°,0.9
4,C3-C4-C6-C7 -177°; C4-C6-C7-C8 175°,3.2
5,C3-C4-C6-C7 -61°; C4-C6-C7-C8 -179°,3.7

**CC#C[C@H](Cl)CCc1ccccc1**

conformer,shape,relative energy (kJ/mol)
1,C3-C4-C6-C7 -176°; C4-C6-C7-C8 58°; C6-C7-C8-C9 -104°,0.0
2,C3-C4-C6-C7 -62°; C4-C6-C7-C8 -60°; C6-C7-C8-C9 -74°,0.6
3,C3-C4-C6-C7 58°; C4-C6-C7-C8 -178°; C6-C7-C8-C9 -86°,3.4
4,C3-C4-C6-C7 58°; C4-C6-C7-C8 -178°; C6-C7-C8-C9 -87°,3.5
5,C3-C4-C6-C7 -175°; C4-C6-C7-C8 178°; C6-C7-C8-C9 -93°,4.5